Conformers, calculated (gas phase, atoms numbered as in the SMILES, hydrogens last, ±0.004 eV)

COc1ccc(/C=C\[C@H](O)[N+](=O)[O-])cc1

conformer: shape | energy above the lowest (eV)
- 1: C1-O2-C3-C4 2°; C5-C6-C7-C8 -40°; C7-C8-C9-O10 -128°; C8-C9-O10-H24 -67°; C8-C9-N11-O12 87° | 0.000
- 2: C1-O2-C3-C4 -179°; C5-C6-C7-C8 -39°; C7-C8-C9-O10 -128°; C8-C9-O10-H24 -67°; C8-C9-N11-O12 -91° | 0.011
- 3: C1-O2-C3-C4 180°; C5-C6-C7-C8 -129°; C7-C8-C9-O10 21°; C8-C9-O10-H24 -43°; C8-C9-N11-O12 -78° | 0.075

COC(C)(CC#N)OC

- 1: C1-O2-C3-C4 -58°; O2-C3-C5-C6 -173°; O2-C3-O8-C9 60° | 0.000
- 2: C1-O2-C3-C4 54°; O2-C3-C5-C6 -69°; O2-C3-O8-C9 -56° | 0.027
- 3: C1-O2-C3-C4 58°; O2-C3-C5-C6 44°; O2-C3-O8-C9 -58° | 0.071
- 4: C1-O2-C3-C4 62°; O2-C3-C5-C6 180°; O2-C3-O8-C9 153° | 0.149
- 5: C1-O2-C3-C4 75°; O2-C3-C5-C6 -176°; O2-C3-O8-C9 107° | 0.161

NC/C=C(/C=O)C1CC1

- 1: H10-N1-C2-C3 -173°; N1-C2-C3-C4 -131°; C3-C4-C5-O6 174°; C3-C4-C7-C8 124° | 0.000
- 2: H10-N1-C2-C3 69°; N1-C2-C3-C4 -141°; C3-C4-C5-O6 -176°; C3-C4-C7-C8 -44° | 0.002
- 3: H10-N1-C2-C3 -62°; N1-C2-C3-C4 -120°; C3-C4-C5-O6 175°; C3-C4-C7-C8 123° | 0.007
- 4: H10-N1-C2-C3 -61°; N1-C2-C3-C4 -128°; C3-C4-C5-O6 -176°; C3-C4-C7-C8 -46° | 0.007
- 5: H10-N1-C2-C3 -173°; N1-C2-C3-C4 -103°; C3-C4-C5-O6 176°; C3-C4-C7-C8 112° | 0.030

COC(=O)[C@H](CC=O)CCF

- 1: C1-O2-C3-O4 -2°; O2-C3-C5-C6 -154°; C3-C5-C6-C7 66°; C5-C6-C7-O8 1°; C3-C5-C9-C10 65° | 0.000
- 2: C1-O2-C3-O4 -2°; O2-C3-C5-C6 -153°; C3-C5-C6-C7 63°; C5-C6-C7-O8 3°; C3-C5-C9-C10 -164° | 0.000
- 3: C1-O2-C3-O4 -4°; O2-C3-C5-C6 -35°; C3-C5-C6-C7 -56°; C5-C6-C7-O8 5°; C3-C5-C9-C10 -156° | 0.024
- 4: C1-O2-C3-O4 -1°; O2-C3-C5-C6 -154°; C3-C5-C6-C7 64°; C5-C6-C7-O8 4°; C3-C5-C9-C10 -167° | 0.040
- 5: C1-O2-C3-O4 3°; O2-C3-C5-C6 29°; C3-C5-C6-C7 58°; C5-C6-C7-O8 0°; C3-C5-C9-C10 -62° | 0.051

C=C(C)COC(=O)/C=C/[Si](C)(C)C

- 1: C1-C2-C4-O5 123°; C2-C4-O5-C6 172°; C4-O5-C6-O7 0°; O5-C6-C8-C9 178°; C8-C9-Si10-C11 -122° | 0.000
- 2: C1-C2-C4-O5 -2°; C2-C4-O5-C6 180°; C4-O5-C6-O7 0°; O5-C6-C8-C9 180°; C8-C9-Si10-C11 -121° | 0.009
- 3: C1-C2-C4-O5 -117°; C2-C4-O5-C6 89°; C4-O5-C6-O7 3°; O5-C6-C8-C9 -177°; C8-C9-Si10-C11 -115° | 0.016
- 4: C1-C2-C4-O5 -1°; C2-C4-O5-C6 175°; C4-O5-C6-O7 0°; O5-C6-C8-C9 -3°; C8-C9-Si10-C11 -123° | 0.033
- 5: C1-C2-C4-O5 -122°; C2-C4-O5-C6 -177°; C4-O5-C6-O7 1°; O5-C6-C8-C9 179°; C8-C9-Si10-C11 -179° | 0.050

CCC[C@H](Br)C#N

- 1: C1-C2-C3-C4 180°; C2-C3-C4-Br5 -176° | 0.000
- 2: C1-C2-C3-C4 180°; C2-C3-C4-Br5 66° | 0.005
- 3: C1-C2-C3-C4 -179°; C2-C3-C4-Br5 -66° | 0.013
- 4: C1-C2-C3-C4 62°; C2-C3-C4-Br5 -180° | 0.014
- 5: C1-C2-C3-C4 -57°; C2-C3-C4-Br5 -60° | 0.016

15
CCC[C@H](Br)C#N conformer 1, 0.000 eV
C -1.129 1.814 0.262
C -0.833 0.332 0.090
C 0.655 0.041 0.251
C 0.968 -1.440 0.090
Br 2.860 -1.785 0.424
C 0.639 -1.930 -1.243
N 0.346 -2.282 -2.305
H -2.194 2.016 0.162
H -0.811 2.165 1.243
H -0.604 2.404 -0.490
H -1.166 -0.002 -0.894
H -1.396 -0.246 0.827
H 1.234 0.604 -0.483
H 0.994 0.348 1.240
H 0.438 -2.038 0.827

15
CCC[C@H](Br)C#N conformer 2, 0.005 eV
C 1.308 0.608 1.576
C 0.692 -0.208 0.448
C -0.654 0.360 0.028
C -1.341 -0.395 -1.104
Br -1.847 -2.202 -0.557
C -0.506 -0.487 -2.297
N 0.172 -0.517 -3.234
H 2.271 0.199 1.873
H 1.464 1.643 1.271
H 0.660 0.612 2.452
H 0.565 -1.243 0.766
H 1.364 -0.220 -0.413
H -1.340 0.380 0.875
H -0.527 1.392 -0.313
H -2.281 0.077 -1.373

15
CCC[C@H](Br)C#N conformer 3, 0.013 eV
C 0.158 2.130 -0.602
C 0.185 0.626 -0.834
C -0.075 -0.138 0.453
C -0.035 -1.651 0.280
Br -1.494 -2.285 -0.854
C -0.124 -2.344 1.560
N -0.174 -2.855 2.596
H -0.816 2.444 -0.227
H 0.909 2.429 0.127
H 0.351 2.673 -1.525
H -0.563 0.352 -1.578
H 1.156 0.329 -1.238
H -1.039 0.141 0.881
H 0.690 0.115 1.193
H 0.872 -1.965 -0.232

15
CCC[C@H](Br)C#N conformer 4, 0.014 eV
C -0.580 1.696 0.202
C -0.978 0.263 0.532
C -0.481 -0.760 -0.487
C 1.039 -0.808 -0.581
Br 1.596 -2.134 -1.899
C 1.660 -1.133 0.697
N 2.114 -1.365 1.736
H -1.037 2.394 0.901
H 0.499 1.842 0.262
H -0.902 1.969 -0.804
H -2.066 0.187 0.569
H -0.614 -0.006 1.525
H -0.839 -1.756 -0.229
H -0.861 -0.521 -1.481
H 1.450 0.131 -0.942